**Geometry, computed (gas phase, Å, at the energy minimum)**

14
C5H7NO
H 0.6491 -2.7963 0.3507
H 0.2906 0.2844 1.7959
C 1.5140 -2.1619 0.2068
H 2.3148 -0.2255 0.2198
C -0.1495 1.0296 -0.1046
O 0.6201 1.5508 -0.8737
C 0.1922 -0.1367 0.7904
C -2.1807 1.6900 -0.9154
N -1.4595 1.5279 0.1172
C 1.4417 -0.8442 0.3802
H -0.6607 -0.8156 0.8319
H -1.8342 1.4357 -1.9171
H -3.1767 2.1015 -0.8012
H 2.4386 -2.6399 -0.0807

Structure: C=CCC(=O)N=C

18
C5H8BNO3
O -3.8228 -1.5509 1.3154
C 2.1686 1.5297 -1.0561
N -0.4932 -0.9401 -0.0607
H 3.0922 3.4199 -1.0553
H 2.5543 2.7849 0.5935
O -1.8573 -2.8516 1.5114
C 0.2016 -0.0098 -0.8825
B -2.5123 -1.7605 1.0507
H 2.2413 1.4092 -2.1290
C 2.6284 2.6356 -0.4759
H -4.2062 -2.2557 1.8421
O -0.2185 0.3364 -1.9581
C -1.7288 -0.6987 0.1803
H -2.1962 0.2059 -0.2167
C 1.5317 0.4073 -0.3045
H 2.1602 -0.4885 -0.3251
H -0.9390 -2.8277 1.2209
H 1.3959 0.6547 0.7497

Structure: C=CCC(=O)/N=C/B(O)O